# Enthalpies of homolysis of CC(=O)OCC(N)CS(C)(=O)=O, computed (isolated molecules, 298.15 K, ±2 kJ/mol)

bond: radicals formed | enthalpy of homolysis (kJ/mol)
- C-H: [CH2]S(=O)(=O)CC(N)COC(C)=O + hydrogen atom, [H] | 437
- N-H: CC(=O)OCC([NH])CS(C)(=O)=O + hydrogen atom, [H] | 426
- C-H: CC(=O)OCC(N)[CH]S(C)(=O)=O + hydrogen atom, [H] | 422
- C-O: acetyl radical, C[C]=O + CS(=O)(=O)CC(N)C[O] | 420
- C-H: CC(=O)O[CH]C(N)CS(C)(=O)=O + hydrogen atom, [H] | 415
- C-H: [CH2]C(=O)OCC(N)CS(C)(=O)=O + hydrogen atom, [H] | 412
- C-C: methyl radical, [CH3] + CS(=O)(=O)CC(N)CO[C]=O | 398
- C-O: CC([O])=O + [CH2]C(N)CS(C)(=O)=O | 379
- C-N: CC(=O)OC[CH]CS(C)(=O)=O + amino radical, [NH2] | 358
- C-H: CC(=O)OC[C](N)CS(C)(=O)=O + hydrogen atom, [H] | 358
- C-C: CC(=O)OC[CH]N + [CH2]S(C)(=O)=O | 352
- C-C: [CH2]OC(C)=O + CS(=O)(=O)C[CH]N | 332
- C-S: [CH2]C(N)COC(C)=O + C[S](=O)=O | 306
- C-S: CC(=O)OCC(N)C[S](=O)=O + methyl radical, [CH3] | 302